Enthalpies of isomers (calculated, gas phase, 298.15 K)

C10H12O3S (±0.01 eV)

{"isomer": "CS(=O)(=O)C/C=C\\Oc1ccccc1", "delta_h_relative_to_the_lowest_isomer_listed_ev": 0.000}
{"isomer": "CS(=O)(=O)C/C=C/Oc1ccccc1", "delta_h_relative_to_the_lowest_isomer_listed_ev": 0.063}

C15H18O3 (±0.012 eV)

{"isomer": "C#C[C@@H]1OCCC[C@@H]1COc1ccccc1OC", "delta_h_relative_to_the_lowest_isomer_listed_ev": 0.000}
{"isomer": "C#C[C@@H]1OCCC[C@H]1COc1ccccc1OC", "delta_h_relative_to_the_lowest_isomer_listed_ev": 0.017}

C6H12F2N2 (±0.02 eV)

{"isomer": "CN(/C=C/CN)CC(F)F", "delta_h_relative_to_the_lowest_isomer_listed_ev": 1.002}
{"isomer": "C/N=C(\\CN(C)C)C(F)F", "delta_h_relative_to_the_lowest_isomer_listed_ev": 1.179}
{"isomer": "C/N=C(\\CC(F)F)N(C)C", "delta_h_relative_to_the_lowest_isomer_listed_ev": 0.726}
{"isomer": "N[C@@H]1CCCN[C@@H]1C(F)F", "delta_h_relative_to_the_lowest_isomer_listed_ev": 0.000}
{"isomer": "CN[C@@H]1C[C@@H](C(F)F)CN1", "delta_h_relative_to_the_lowest_isomer_listed_ev": 0.339}

C8H16N2O (±0.02 eV)

{"isomer": "CN(C)[C@@H]1CCC[C@H](C=O)N1", "delta_h_relative_to_the_lowest_isomer_listed_ev": 1.667}
{"isomer": "CC(=O)N1CC[C@@H](N(C)C)C1", "delta_h_relative_to_the_lowest_isomer_listed_ev": 1.054}
{"isomer": "CC(=O)N[C@@H]1CCCCNC1", "delta_h_relative_to_the_lowest_isomer_listed_ev": 0.684}
{"isomer": "CC(C)[C@@H]1CCN(C(N)=O)C1", "delta_h_relative_to_the_lowest_isomer_listed_ev": 0.000}

C7H6F3NS (±0.02 eV)

{"isomer": "FC(F)(F)c1csc(C2CC2)n1", "delta_h_relative_to_the_lowest_isomer_listed_ev": 0.441}
{"isomer": "Cc1ccnc(SC(F)(F)F)c1", "delta_h_relative_to_the_lowest_isomer_listed_ev": 0.000}

C4H6ClNO (±0.014 eV)

{"isomer": "C[C@@H]1NC(=O)[C@H]1Cl", "delta_h_relative_to_the_lowest_isomer_listed_ev": 0.970}
{"isomer": "O=C1NC[C@@H]1CCl", "delta_h_relative_to_the_lowest_isomer_listed_ev": 0.986}
{"isomer": "ClCC1=NCCO1", "delta_h_relative_to_the_lowest_isomer_listed_ev": 1.184}
{"isomer": "O=C1CC[C@@H](Cl)N1", "delta_h_relative_to_the_lowest_isomer_listed_ev": 0.000}
{"isomer": "N#CCOCCCl", "delta_h_relative_to_the_lowest_isomer_listed_ev": 1.625}
{"isomer": "N#CCCOCCl", "delta_h_relative_to_the_lowest_isomer_listed_ev": 1.371}
{"isomer": "C[C@@H]1C(=O)N[C@H]1Cl", "delta_h_relative_to_the_lowest_isomer_listed_ev": 0.829}
{"isomer": "O=C1C[C@@H](CCl)N1", "delta_h_relative_to_the_lowest_isomer_listed_ev": 0.903}